# Tautomers, calculated (isolated molecules, 298.15 K, from a machine-learned potential, ±0.5 kcal/mol)

| tautomer A | tautomer B | ΔH (A to B) (kcal/mol) | ΔG (A to B) (kcal/mol) |
| --- | --- | --- | --- |
| CC(C)(C)CC(O)=C(O)O | CC(C)(C)CC(O)C(=O)O | -23.8 | -23.1 |
| CC(C)(C)C=C(O)C(O)O | CC(C)(C)CC(O)C(=O)O | -23.9 | -23.5 |
| CC(C)(C)CC(=O)C(O)O | CC(C)(C)CC(O)C(=O)O | -12.8 | -12.4 |
| COC1=C(O)CCC(CN)C1 | COC1CC(CN)CCC1=O | -6.7 | -6.7 |
| COC1CC(CN)CC=C1O | COC1CC(CN)CCC1=O | -8.6 | -8.8 |
| CCC1CCCC1=C(O)OC | CCC1CCCC1C(=O)OC | -27.7 | -27.1 |